Molecules relaxed and distorted, computed positions (Å). Atoms in the order of the SMILES, hydrogens last

NC(=O)CC(=C=O)C(F)F

3.19 eV higher:
atom x y z
N1 -1.26 -1.19 -1.98
C2 -1.20 -0.46 -1.05
O3 -2.16 0.22 -0.67
C4 0.21 -0.45 -0.43
C5 0.30 0.47 0.61
C6 -0.72 1.18 1.28
O7 -1.45 1.93 1.66
C8 1.46 0.68 1.48
F9 2.43 1.03 0.65
F10 2.02 -0.65 2.06
H11 -0.52 -1.78 -2.39
H12 -2.07 -1.34 -2.70
H13 0.92 -0.20 -1.09
H14 0.60 -1.39 -0.14
H15 1.33 1.47 2.44

Relaxed:
atom x y z
N1 -1.27 -1.22 -2.11
C2 -1.13 -0.41 -1.04
O3 -2.03 0.30 -0.62
C4 0.23 -0.42 -0.38
C5 0.27 0.53 0.77
C6 -0.75 1.27 1.19
O7 -1.51 1.98 1.70
C8 1.53 0.68 1.54
F9 2.55 1.07 0.72
F10 1.93 -0.53 2.05
H11 -0.53 -1.81 -2.42
H12 -2.17 -1.26 -2.57
H13 0.98 -0.15 -1.13
H14 0.46 -1.43 -0.05
H15 1.46 1.39 2.36

CS(=O)(=O)COCOCc1ccccc1

Relaxed:
atom x y z
C1 0.13 2.12 3.15
S2 0.51 0.40 2.98
O3 -0.46 -0.34 3.73
O4 1.91 0.21 3.22
C5 0.23 0.09 1.24
O6 -1.09 0.37 0.88
C7 -1.95 -0.75 0.94
O8 -1.62 -1.74 0.02
C9 -1.69 -1.30 -1.34
C10 -0.37 -0.75 -1.83
C11 -0.26 0.56 -2.27
C12 0.97 1.06 -2.69
C13 2.10 0.25 -2.67
C14 1.99 -1.07 -2.22
C15 0.76 -1.56 -1.81
H16 0.24 2.34 4.21
H17 -0.89 2.28 2.82
H18 0.84 2.70 2.56
H19 0.52 -0.95 1.08
H20 0.90 0.74 0.67
H21 -1.90 -1.22 1.92
H22 -2.94 -0.34 0.75
H23 -2.48 -0.55 -1.45
H24 -1.96 -2.18 -1.91
H25 -1.13 1.21 -2.27
H26 1.05 2.08 -3.03
H27 3.05 0.63 -2.99
H28 2.86 -1.71 -2.21
H29 0.67 -2.59 -1.46

0.39 eV higher:
atom x y z
C1 0.13 2.12 3.15
S2 0.51 0.40 2.98
O3 -0.46 -0.34 3.73
O4 1.91 0.21 3.22
C5 0.23 0.09 1.24
O6 -1.09 0.37 0.88
C7 -1.95 -0.75 0.94
O8 -1.62 -1.74 0.02
C9 -1.69 -1.30 -1.34
C10 -0.37 -0.75 -1.83
C11 -0.26 0.56 -2.27
C12 0.97 1.06 -2.69
C13 2.00 0.21 -2.63
C14 1.99 -1.07 -2.22
C15 0.76 -1.56 -1.81
H16 0.24 2.34 4.21
H17 -0.89 2.28 2.82
H18 0.84 2.70 2.56
H19 0.52 -0.95 1.08
H20 0.90 0.74 0.67
H21 -1.90 -1.22 1.92
H22 -2.94 -0.34 0.75
H23 -2.48 -0.55 -1.45
H24 -1.96 -2.18 -1.91
H25 -1.13 1.21 -2.27
H26 1.05 2.08 -3.03
H27 3.05 0.63 -2.99
H28 2.86 -1.71 -2.21
H29 0.67 -2.59 -1.46

C[S@@](=O)C[C@@H](N=O)C(C)(C)C

Relaxed:
atom x y z
C1 -2.96 1.24 -1.21
S2 -2.66 0.66 0.46
O3 -2.76 -0.83 0.40
C4 -0.89 1.05 0.54
C5 -0.06 0.16 -0.37
N6 0.49 0.87 -1.58
O7 0.07 1.99 -1.75
C8 1.11 -0.59 0.30
C9 1.78 -1.51 -0.72
C10 2.14 0.40 0.85
C11 0.56 -1.46 1.43
H12 -4.01 1.05 -1.41
H13 -2.75 2.31 -1.27
H14 -2.35 0.68 -1.91
H15 -0.77 2.10 0.29
H16 -0.62 0.90 1.58
H17 -0.70 -0.61 -0.82
H18 1.06 -2.22 -1.13
H19 2.57 -2.08 -0.23
H20 2.22 -0.95 -1.55
H21 1.69 1.07 1.58
H22 2.57 1.00 0.05
H23 2.95 -0.14 1.35
H24 -0.24 -2.11 1.07
H25 1.36 -2.09 1.83
H26 0.16 -0.87 2.25

0.36 eV higher:
atom x y z
C1 -2.96 1.24 -1.21
S2 -2.66 0.66 0.46
O3 -2.76 -0.83 0.40
C4 -0.89 1.05 0.54
C5 -0.06 0.16 -0.37
N6 0.49 0.87 -1.58
O7 0.07 1.99 -1.75
C8 1.11 -0.59 0.30
C9 1.78 -1.51 -0.72
C10 2.14 0.40 0.85
C11 0.56 -1.46 1.43
H12 -4.01 1.05 -1.41
H13 -2.75 2.31 -1.27
H14 -2.35 0.68 -1.91
H15 -0.77 2.10 0.29
H16 -0.62 0.90 1.58
H17 -0.70 -0.61 -0.82
H18 1.06 -2.22 -1.13
H19 2.57 -2.08 -0.23
H20 2.22 -0.95 -1.55
H21 1.69 1.07 1.58
H22 2.52 0.93 0.15
H23 2.95 -0.14 1.35
H24 -0.24 -2.11 1.07
H25 1.36 -2.09 1.83
H26 0.16 -0.87 2.25

COC[C@@H]1CC[C@@H](CF)C1

1.35 eV higher:
atom x y z
C1 0.58 1.92 -2.69
O2 0.31 0.94 -1.72
C3 1.43 0.96 -0.85
C4 1.11 -0.07 0.31
C5 0.77 -1.38 -0.26
C6 -0.43 -1.89 0.69
C7 -1.26 -0.62 0.90
C8 -2.24 -0.59 2.04
F9 -1.58 -0.99 3.25
C10 -0.06 0.50 1.15
H11 0.87 2.88 -2.36
H12 -0.37 2.04 -3.28
H13 1.40 1.55 -3.38
H14 2.20 0.41 -1.45
H15 1.82 1.90 -0.46
H16 1.96 -0.10 0.89
H17 0.29 -1.34 -1.27
H18 1.58 -2.06 -0.25
H19 0.01 -2.25 1.64
H20 -1.05 -2.65 0.34
H21 -1.79 -0.45 -0.02
H22 -2.99 -1.39 1.89
H23 -2.73 0.32 2.16
H24 -0.40 1.51 0.80
H25 0.13 0.62 2.13

Relaxed:
atom x y z
C1 0.58 1.96 -2.77
O2 0.32 1.09 -1.69
C3 1.45 0.93 -0.87
C4 1.11 -0.01 0.27
C5 0.73 -1.43 -0.22
C6 -0.40 -1.88 0.70
C7 -1.19 -0.59 0.92
C8 -2.19 -0.65 2.04
F9 -1.56 -0.94 3.25
C10 -0.10 0.47 1.11
H11 0.86 2.95 -2.41
H12 -0.33 2.04 -3.36
H13 1.38 1.57 -3.40
H14 2.28 0.52 -1.46
H15 1.76 1.90 -0.48
H16 1.99 -0.07 0.91
H17 0.35 -1.36 -1.24
H18 1.58 -2.10 -0.23
H19 0.01 -2.21 1.66
H20 -1.00 -2.68 0.29
H21 -1.75 -0.37 0.00
H22 -2.93 -1.43 1.87
H23 -2.71 0.31 2.17
H24 -0.44 1.46 0.79
H25 0.17 0.53 2.16

O=C(O)CC(=O)/C=C\CF

0.52 eV higher:
atom x y z
O1 -3.10 -1.22 -2.30
C2 -2.00 -1.17 -1.83
O3 -0.96 -2.04 -2.05
C4 -1.64 -0.05 -0.85
C5 -0.27 -0.03 -0.22
O6 0.60 -0.85 -0.48
C7 -0.02 1.06 0.75
C8 1.12 1.16 1.44
C9 2.30 0.25 1.36
F10 3.24 0.68 2.29
H11 -0.25 -1.84 -1.61
H12 -1.79 0.89 -1.37
H13 -2.38 -0.06 -0.06
H14 -0.81 1.78 0.90
H15 1.24 1.98 2.14
H16 2.04 -0.78 1.58
H17 2.76 0.28 0.37

Relaxed:
atom x y z
O1 -3.10 -1.22 -2.30
C2 -2.00 -1.17 -1.83
O3 -1.06 -2.07 -2.11
C4 -1.64 -0.05 -0.85
C5 -0.27 -0.03 -0.22
O6 0.60 -0.85 -0.48
C7 -0.02 1.06 0.75
C8 1.12 1.16 1.44
C9 2.30 0.25 1.36
F10 3.24 0.68 2.29
H11 -0.25 -1.84 -1.61
H12 -1.79 0.89 -1.37
H13 -2.38 -0.06 -0.06
H14 -0.81 1.78 0.90
H15 1.24 1.98 2.14
H16 2.04 -0.78 1.58
H17 2.76 0.28 0.37

C#CC[C@@H](C=O)Cc1ccccc1

Relaxed:
atom x y z
C1 2.59 2.42 -1.24
C2 1.67 2.24 -0.49
C3 0.58 1.99 0.45
C4 0.89 0.85 1.41
C5 -0.19 0.71 2.45
O6 -1.16 1.42 2.54
C7 1.14 -0.50 0.71
C8 -0.01 -0.96 -0.13
C9 -0.05 -0.67 -1.50
C10 -1.13 -1.06 -2.28
C11 -2.19 -1.76 -1.70
C12 -2.16 -2.06 -0.35
C13 -1.08 -1.66 0.43
H14 3.40 2.60 -1.91
H15 -0.33 1.76 -0.11
H16 0.36 2.90 1.02
H17 1.80 1.09 1.97
H18 -0.04 -0.12 3.16
H19 2.04 -0.40 0.10
H20 1.36 -1.25 1.48
H21 0.77 -0.13 -1.95
H22 -1.15 -0.83 -3.33
H23 -3.04 -2.06 -2.31
H24 -2.98 -2.60 0.11
H25 -1.06 -1.91 1.49

0.30 eV higher:
atom x y z
C1 2.59 2.42 -1.24
C2 1.67 2.24 -0.49
C3 0.58 1.99 0.45
C4 0.89 0.85 1.41
C5 -0.19 0.71 2.45
O6 -1.16 1.42 2.54
C7 1.14 -0.50 0.71
C8 -0.01 -0.96 -0.13
C9 -0.05 -0.67 -1.50
C10 -1.13 -1.06 -2.28
C11 -2.26 -1.78 -1.75
C12 -2.16 -2.06 -0.35
C13 -1.08 -1.66 0.43
H14 3.40 2.60 -1.91
H15 -0.33 1.76 -0.11
H16 0.36 2.90 1.02
H17 1.80 1.09 1.97
H18 -0.04 -0.12 3.16
H19 2.04 -0.40 0.10
H20 1.36 -1.25 1.48
H21 0.77 -0.13 -1.95
H22 -1.15 -0.83 -3.33
H23 -3.04 -2.06 -2.31
H24 -2.98 -2.60 0.11
H25 -1.06 -1.91 1.49